# Calculated bond dissociation enthalpy by substituent (isolated molecules, 298.15 K, ±3 kJ/mol)

substituent	molecule	product	bond dissociation enthalpy (kJ/mol)
cyclopropyl	c1ccc(Cc2cccnc2C2CC2)cc1	[c]1ccc(Cc2ccccc2)c(C2CC2)n1 + [H]	447.8
ethyl	CCc1ncccc1Cc1ccccc1	CCc1n[c]ccc1Cc1ccccc1 + [H]	447.9
aminomethyl	NCc1ncccc1Cc1ccccc1	NCc1n[c]ccc1Cc1ccccc1 + [H]	448.8
methoxycarbonyl	COC(=O)c1ncccc1Cc1ccccc1	COC(=O)c1n[c]ccc1Cc1ccccc1 + [H]	451.6
carbamoyl	NC(=O)c1ncccc1Cc1ccccc1	NC(=O)c1n[c]ccc1Cc1ccccc1 + [H]	452.5
cyano	N#Cc1ncccc1Cc1ccccc1	N#Cc1n[c]ccc1Cc1ccccc1 + [H]	453.0
methoxy	COc1ncccc1Cc1ccccc1	COc1n[c]ccc1Cc1ccccc1 + [H]	453.8
nitro	O=[N+]([O-])c1ncccc1Cc1ccccc1	O=[N+]([O-])c1n[c]ccc1Cc1ccccc1 + [H]	457.8